# Isomers (computed, gas phase, 298.15 K)

## C6H8O2S (±0.4 kcal/mol)

{"isomer": "OC(O)Cc1cccs1", "delta_h_relative_to_the_lowest_isomer_listed_kcal_per_mol": 0.0}
{"isomer": "C=CCOC(=O)/C=C\\S", "delta_h_relative_to_the_lowest_isomer_listed_kcal_per_mol": 19.9}
{"isomer": "C[S@](=O)C1C=COC=C1", "delta_h_relative_to_the_lowest_isomer_listed_kcal_per_mol": 42.4}
{"isomer": "C[S@](=O)[C@H]1[C@H]2[C@H](C=O)[C@H]21", "delta_h_relative_to_the_lowest_isomer_listed_kcal_per_mol": 75.9}

## C13H22 (±0.2 kcal/mol)

{"isomer": "CC(C)(C)/C=C/[C@H]1C[C@@H]1C1CCC1", "delta_h_relative_to_the_lowest_isomer_listed_kcal_per_mol": 0.0}
{"isomer": "CC(C)(C)/C=C/[C@H]1C[C@H]1C1CCC1", "delta_h_relative_to_the_lowest_isomer_listed_kcal_per_mol": 0.8}
{"isomer": "CC(C)(C)/C=C\\[C@H]1C[C@@H]1C1CCC1", "delta_h_relative_to_the_lowest_isomer_listed_kcal_per_mol": 3.3}
{"isomer": "CC(C)(C)/C=C\\[C@H]1C[C@H]1C1CCC1", "delta_h_relative_to_the_lowest_isomer_listed_kcal_per_mol": 4.2}

## C13H17NO (±0.7 kcal/mol)

{"isomer": "c1cc([C@@H]2CC[C@H]([C@H]3CO3)CC2)ccn1", "delta_h_relative_to_the_lowest_isomer_listed_kcal_per_mol": 0.0}
{"isomer": "C=C(CN)CO/C=C\\Cc1ccccc1", "delta_h_relative_to_the_lowest_isomer_listed_kcal_per_mol": 12.6}
{"isomer": "Cc1ccc(C/C(=N\\O)C2CCC2)cc1", "delta_h_relative_to_the_lowest_isomer_listed_kcal_per_mol": 22.6}

## C6H13NO3 (±0.5 kcal/mol)

{"isomer": "CC[C@](O)(CC(N)=O)OC", "delta_h_relative_to_the_lowest_isomer_listed_kcal_per_mol": 0.0}
{"isomer": "CC[C@](N)(O)COC(C)=O", "delta_h_relative_to_the_lowest_isomer_listed_kcal_per_mol": 0.1}
{"isomer": "CCC[C@](O)(OC)C(N)=O", "delta_h_relative_to_the_lowest_isomer_listed_kcal_per_mol": 3.0}
{"isomer": "NC[C@H](CCO)CC(=O)O", "delta_h_relative_to_the_lowest_isomer_listed_kcal_per_mol": 4.8}
{"isomer": "CC(=O)OC[C@H](N)CCO", "delta_h_relative_to_the_lowest_isomer_listed_kcal_per_mol": 9.0}
{"isomer": "CC[C@H](O)C(=O)OCCN", "delta_h_relative_to_the_lowest_isomer_listed_kcal_per_mol": 10.3}
{"isomer": "COCC[C@](N)(O)C(C)=O", "delta_h_relative_to_the_lowest_isomer_listed_kcal_per_mol": 20.4}
{"isomer": "CN(C)COCOCC=O", "delta_h_relative_to_the_lowest_isomer_listed_kcal_per_mol": 51.6}
{"isomer": "COC[C@H](CCCO)N=O", "delta_h_relative_to_the_lowest_isomer_listed_kcal_per_mol": 83.7}
{"isomer": "CO[C@H](O)CONC1CC1", "delta_h_relative_to_the_lowest_isomer_listed_kcal_per_mol": 87.0}
{"isomer": "CCCC[C@H](C)O[N+](=O)[O-]", "delta_h_relative_to_the_lowest_isomer_listed_kcal_per_mol": 96.3}
{"isomer": "CC(C)(C)CCO[N+](=O)[O-]", "delta_h_relative_to_the_lowest_isomer_listed_kcal_per_mol": 97.1}